Reaction thermochemistry, computed (isolated molecules, 298.15 K, machine-learned potential, ±0.03 eV)

reaction	heat of reaction (eV)	ΔG (eV)
CSC(N)C(=O)NCS + chlorine (ClCl) ⇌ CSC(N)C(=O)NC(S)Cl + hydrogen chloride (Cl)	-1.122	-1.103
CSC(N)C(=O)NCS + methane (C) ⇌ CC(=O)NCS + CSCN	0.265	0.113
CSC(N)C(=O)NCS + water (O) ⇌ CSC(N)C(=O)O + NCS	0.343	0.261
CSC(N)C(=O)NCS + methane (C) ⇌ CSC(C)N + O=CNCS	0.414	0.294
CSC(N)C(=O)NCS(C)(=O)=O + chlorine (ClCl) ⇌ CS(=O)(=O)CNC(=O)C(N)SCCl + hydrogen chloride (Cl)	-1.142	-1.125
CSC(N)C(=O)NCS(C)(=O)=O + methane (C) ⇌ CC(=O)NCS(C)(=O)=O + CSCN	0.238	0.048
CSC(N)C(=O)NCS(C)(=O)=O + water (O) ⇌ CS(=O)(=O)CN + CSC(N)C(=O)O	0.323	0.203
CSC(N)C(=O)NCS(C)(=O)=O + hydrogen peroxide (OO) ⇌ CS(=O)C(N)C(=O)NCS(C)(=O)=O + water (O)	-2.304	-2.257
CSC(N)C(=O)NC[N+](=O)[O-] + methane (C) ⇌ CSC(C)N + O=CNC[N+](=O)[O-]	0.413	0.285
CSC(N)C(=O)NC[N+](=O)[O-] + chlorine (ClCl) ⇌ CSC(N)C(=O)NC(Cl)[N+](=O)[O-] + hydrogen chloride (Cl)	-1.035	-1.006
CSC(N)C(=O)NC[N+](=O)[O-] + 3 hydrogen ([H][H]) ⇌ CSC(N)C(=O)NCN + 2 water (O)	-4.639	-4.491
CSC(N)C(=O)NC[N+](=O)[O-] + hydrogen peroxide (OO) ⇌ CS(=O)C(N)C(=O)NC[N+](=O)[O-] + water (O)	-2.359	-2.275
CSC(N)C(=O)NCc1ccccc1 + hydrogen peroxide (OO) ⇌ CS(=O)C(N)C(=O)NCc1ccccc1 + water (O)	-2.442	-2.353
CSC(N)C(=O)NCc1ccccc1 + chlorine (ClCl) ⇌ CSC(N)C(=O)NC(Cl)c1ccccc1 + hydrogen chloride (Cl)	-1.275	-1.264
CSC(N)C(=O)NCc1ccccc1 + chlorine (ClCl) ⇌ NC(SCCl)C(=O)NCc1ccccc1 + hydrogen chloride (Cl)	-1.151	-1.095
CSC(N)C(=O)NCc1ccccc1 + chlorine (ClCl) ⇌ CSC(N)C(=O)NCc1cccc(Cl)c1 + hydrogen chloride (Cl)	-1.173	-1.162
CSCNC(=O)C(C)N + hydrogen peroxide (OO) ⇌ CC(N)C(=O)NCS(C)=O + water (O)	-2.205	-2.155
CSCNC(=O)C(C)N + water (O) ⇌ alanine (CC(N)C(=O)O) + CSCN	0.348	0.260
CSCNC(=O)C(C)N + methane (C) ⇌ ethylamine (CCN) + CSCNC(C)=O	0.330	0.187
CSCNC(=O)C(C)N + chlorine (ClCl) ⇌ CSCNC(=O)C(C)(N)Cl + hydrogen chloride (Cl)	-1.410	-1.363
CSCNC(=O)C(N)Br + hydrogen peroxide (OO) ⇌ CS(=O)CNC(=O)C(N)Br + water (O)	-2.267	-2.190
CSCNC(=O)C(N)Br + chlorine (ClCl) ⇌ CSCNC(=O)C(N)(Cl)Br + hydrogen chloride (Cl)	-1.116	-1.077
CSCNC(=O)C(N)Br + methane (C) ⇌ CSCNC(C)=O + NCBr	0.195	0.042
CSCNC(=O)C(N)Br + chlorine (ClCl) ⇌ NC(Br)C(=O)NCSCCl + hydrogen chloride (Cl)	-1.007	-0.962
CSCNC(=O)C(N)C#N + methane (C) ⇌ acetonitrile (CC#N) + CSCNC(=O)CN	-0.081	-0.149
CSCNC(=O)C(N)C#N + hydrogen peroxide (OO) ⇌ CS(=O)CNC(=O)C(N)C#N + water (O)	-2.216	-2.157
CSCNC(=O)C(N)C#N + methane (C) ⇌ hydrogen cyanide (C#N) + CSCNC(=O)C(C)N	0.128	0.114
CSCNC(=O)C(N)C#N + water (O) ⇌ CSCN + N#CC(N)C(=O)O	0.393	0.308
CSCNC(=O)C(N)C(=O)O + methane (C) ⇌ CSCNC(=O)C(C)N + formic acid (O=CO)	0.454	0.331
CSCNC(=O)C(N)C(=O)O + methanol (CO) ⇌ COC(=O)C(N)C(=O)NCSC + water (O)	-0.072	-0.040
CSCNC(=O)C(N)C(=O)O + hydrogen peroxide (OO) ⇌ CS(=O)CNC(=O)C(N)C(=O)O + water (O)	-2.242	-2.170
CSCNC(=O)C(N)C(=O)O + methane (C) ⇌ acetic acid (CC(=O)O) + CSCNC(=O)CN	0.273	0.103